## Conformers of OB(O)c1cc2cncnc2c2ccncc12, calculated (isolated molecules, atoms numbered as in the SMILES, hydrogens last, from a machine-learned potential, ±0.004 eV)

conformer  shape                                                  energy above the lowest (eV)
1          H18-O1-B2-O3 -1°; O1-B2-O3-H19 175°; O1-B2-C4-C5 143°  0.000
2          H18-O1-B2-O3 -1°; O1-B2-O3-H19 -1°; O1-B2-C4-C5 -12°   0.075